Bond lengths and angles (computed, isolated molecules, atoms numbered as in the SMILES, hydrogens last):

C#C[C@@](C)(/C=C/O[C@H]1C[C@H]([Si](C)(C)C)[C@@H](/C=N/O)[C@H]1C)CF

bond,length (Å)
C1#C2,1.206
C2-C3,1.467
C3-C4,1.536
C3-C5,1.508
C5=C6,1.331
C6-O7,1.358
O7-C8,1.431
C8-C9,1.518
C9-C10,1.544
C10-Si11,1.878
Si11-C12,1.867
Si11-C13,1.872
Si11-C14,1.869
C10-C15,1.562
C15-C16,1.492
C16=N17,1.273
N17-O18,1.408
C15-C19,1.551
C19-C20,1.519
C3-C21,1.533
C21-F22,1.386
C19-C8,1.527

angle,value (degrees)
C1-C2-C3,177.8
C2-C3-C4,109.6
C2-C3-C5,112.3
C2-C3-C21,106.2
C4-C3-C5,109.7
C4-C3-C21,109.4
C5-C3-C21,109.6
C3-C5-C6,124.4
C5-C6-O7,121.4
C6-O7-C8,116.0
O7-C8-C9,106.6
O7-C8-C19,111.8
C9-C8-C19,102.6
C8-C9-C10,104.2

C#C[C@@](C)(CN(c1coc(F)n1)[C@@]1(C(=C)O)NCCO1)OCCO

bond,length (Å)
C1#C2,1.205
C2-C3,1.473
C3-C4,1.519
C3-C5,1.547
C5-N6,1.450
N6-C7,1.390
C7:C8,1.351
C8:O9,1.385
O9:C10,1.327
C10-F11,1.301
C10:N12,1.276
N6-C13,1.461
C13-C14,1.534
C14=C15,1.332
C14-O16,1.353
C13-N17,1.466
N17-C18,1.464
C18-C19,1.514
C19-O20,1.430
C3-O21,1.432
O21-C22,1.431
C22-C23,1.508
C23-O24,1.413
N12:C7,1.409
O20-C13,1.406

angle,value (degrees)
C1-C2-C3,178.5
C2-C3-C4,110.1
C2-C3-C5,107.4
C2-C3-O21,110.5
C4-C3-C5,112.1
C4-C3-O21,105.2
C5-C3-O21,111.6
C3-C5-N6,116.1
C5-N6-C7,118.7
C5-N6-C13,122.4
C7-N6-C13,119.0
N6-C7-C8,127.9
N6-C7-N12,123.3
C8-C7-N12,108.8